## Computed conformers (gas phase, atoms numbered as in the SMILES, hydrogens last, from a machine-learned potential, ±0.004 eV)

### CSC[C@@H](C#N)SC

conformer: shape | relative energy (eV)
- 1: C1-S2-C3-C4 -91°; S2-C3-C4-C5 64°; C3-C4-S7-C8 180° | 0.000
- 2: C1-S2-C3-C4 74°; S2-C3-C4-C5 63°; C3-C4-S7-C8 -69° | 0.024
- 3: C1-S2-C3-C4 75°; S2-C3-C4-C5 66°; C3-C4-S7-C8 -178° | 0.032
- 4: C1-S2-C3-C4 95°; S2-C3-C4-C5 171°; C3-C4-S7-C8 -69° | 0.039
- 5: C1-S2-C3-C4 89°; S2-C3-C4-C5 -62°; C3-C4-S7-C8 -90° | 0.053

### CSC[C@@H](C#N)c1ccc(C(F)(F)F)cc1

- 1: C1-S2-C3-C4 91°; S2-C3-C4-C5 175°; C3-C4-C7-C8 99°; C9-C10-C11-F12 152° | 0.000
- 2: C1-S2-C3-C4 -92°; S2-C3-C4-C5 63°; C3-C4-C7-C8 84°; C9-C10-C11-F12 47° | 0.020
- 3: C1-S2-C3-C4 95°; S2-C3-C4-C5 -61°; C3-C4-C7-C8 -98°; C9-C10-C11-F12 112° | 0.033
- 4: C1-S2-C3-C4 -74°; S2-C3-C4-C5 171°; C3-C4-C7-C8 95°; C9-C10-C11-F12 -17° | 0.038
- 5: C1-S2-C3-C4 -172°; S2-C3-C4-C5 175°; C3-C4-C7-C8 99°; C9-C10-C11-F12 159° | 0.062

### C[Si](C)(C)[C@@H](C#N)CB(O)O

- 1: C1-Si2-C5-C6 -62°; Si2-C5-C8-B9 -69°; C5-C8-B9-O10 135°; C8-B9-O10-H24 177°; C8-B9-O11-H25 3° | 0.000
- 2: C1-Si2-C5-C6 -57°; Si2-C5-C8-B9 80°; C5-C8-B9-O10 26°; C8-B9-O10-H24 177°; C8-B9-O11-H25 2° | 0.076
- 3: C1-Si2-C5-C6 -61°; Si2-C5-C8-B9 -67°; C5-C8-B9-O10 135°; C8-B9-O10-H24 -1°; C8-B9-O11-H25 2° | 0.140

### C[Si](C)(C)[C@@H](C#N)CCC#N

- 1: C1-Si2-C5-C6 175°; Si2-C5-C8-C9 175°; C5-C8-C9-C10 -62° | 0.000
- 2: C1-Si2-C5-C6 57°; Si2-C5-C8-C9 179°; C5-C8-C9-C10 -179° | 0.033
- 3: C1-Si2-C5-C6 42°; Si2-C5-C8-C9 60°; C5-C8-C9-C10 53° | 0.090
- 4: C1-Si2-C5-C6 -46°; Si2-C5-C8-C9 -67°; C5-C8-C9-C10 -179° | 0.093
- 5: C1-Si2-C5-C6 -60°; Si2-C5-C8-C9 84°; C5-C8-C9-C10 -177° | 0.148